Heats of reaction, calculated (isolated molecules, 298.15 K, machine-learned potential, ±3 kJ/mol)

{"reaction": "N#CCCC=N + C (methane) = C#N (hydrogen cyanide) + CCCC=N", "reaction_enthalpy_kj_per_mol": 44.3, "gibbs_energy_of_reaction_kj_per_mol": 42.6}
{"reaction": "CC(=O)CSSCCCl + ClCl (chlorine) = CC(=O)CSSC(Cl)CCl + Cl (hydrogen chloride)", "reaction_enthalpy_kj_per_mol": -113.3, "gibbs_energy_of_reaction_kj_per_mol": -109.0}
{"reaction": "CS(=O)C=CC=CN + [H][H] (hydrogen) = CS(=O)CCC=CN", "reaction_enthalpy_kj_per_mol": -106.9, "gibbs_energy_of_reaction_kj_per_mol": -68.2}
{"reaction": "COOC1CCCC(C(N)=O)C1 + ClCl (chlorine) = COOC1CCCC(Cl)(C(N)=O)C1 + Cl (hydrogen chloride)", "reaction_enthalpy_kj_per_mol": -130.7, "gibbs_energy_of_reaction_kj_per_mol": -124.8}
{"reaction": "NCc1coc(CO)n1 + ClCl (chlorine) = NCc1nc(CO)oc1Cl + Cl (hydrogen chloride)", "reaction_enthalpy_kj_per_mol": -103.4, "gibbs_energy_of_reaction_kj_per_mol": -102.1}
{"reaction": "[SiH3]CCC(Cl)c1ccncc1 + C (methane) = CC(Cl)c1ccncc1 + CC[SiH3]", "reaction_enthalpy_kj_per_mol": 15.1, "gibbs_energy_of_reaction_kj_per_mol": 6.0}
{"reaction": "COCNCOC + ClCl (chlorine) = COCNC(Cl)OC + Cl (hydrogen chloride)", "reaction_enthalpy_kj_per_mol": -141.3, "gibbs_energy_of_reaction_kj_per_mol": -138.4}
{"reaction": "N#COCC(OC(F)(F)F)C1CCCNCC1 + C (methane) = CCOC#N + FC(F)(F)OCC1CCCNCC1", "reaction_enthalpy_kj_per_mol": 4.1, "gibbs_energy_of_reaction_kj_per_mol": -6.6}